## Bond strengths, computed (gas phase, 298.15 K, ±0.5 kcal/mol)

### C#CC1CC=CCC1

bond	radicals formed	bond dissociation enthalpy (kcal/mol)
C-H	C#CC1C[CH]C=CC1 + hydrogen atom ([H])	84.0
C-H	C#CC1[CH]C=CCC1 + hydrogen atom ([H])	85.2
C-H	C#C[C]1CC=CCC1 + hydrogen atom ([H])	87.3
C-H	C#CC1[CH]CC=CC1 + hydrogen atom ([H])	99.8
C-H	C#CC1C[C]=CCC1 + hydrogen atom ([H])	109.5
C-H	C#CC1CC=[C]CC1 + hydrogen atom ([H])	109.7
C-C	[C]#C + [CH]1CC=CCC1	124.3
C-H	[C]#CC1CC=CCC1 + hydrogen atom ([H])	133.1

### C1=CCC(C2CC2)CC1

bond	radicals formed	bond dissociation enthalpy (kcal/mol)
C-H	[CH]1C=CCC(C2CC2)C1 + hydrogen atom ([H])	83.8
C-H	[CH]1C=CCCC1C1CC1 + hydrogen atom ([H])	85.1
C-H	C1=CC[C](C2CC2)CC1 + hydrogen atom ([H])	96.1
C-C	[CH]1CC=CCC1 + [CH]1CC1	98.2
C-H	[CH]1CC=CCC1C1CC1 + hydrogen atom ([H])	99.1
C-H	C1=CCC([C]2CC2)CC1 + hydrogen atom ([H])	106.5
C-H	[CH]1CC1C1CC=CCC1 + hydrogen atom ([H])	108.8
C-H	[C]1=CCCC(C2CC2)C1 + hydrogen atom ([H])	109.2
C-H	[C]1=CCC(C2CC2)CC1 + hydrogen atom ([H])	109.5

### cyclohexene (C1=CCCCC1)

bond	radicals formed	bond dissociation enthalpy (kcal/mol)
C-H	[CH]1C=CCCC1 + hydrogen atom ([H])	83.9
C-H	[CH]1CC=CCC1 + hydrogen atom ([H])	98.8
C-H	[C]1=CCCCC1 + hydrogen atom ([H])	109.2

### C=CC1C=CCCC1

bond	radicals formed	bond dissociation enthalpy (kcal/mol)
C-H	C=C[C]1C=CCCC1 + hydrogen atom ([H])	73.2
C-H	C=CC1C=C[CH]CC1 + hydrogen atom ([H])	83.9
C-C	vinyl radical ([CH]=C) + [CH]1C=CCCC1	84.3
C-H	C=CC1C=CC[CH]C1 + hydrogen atom ([H])	98.8
C-H	C=CC1[CH]CCC=C1 + hydrogen atom ([H])	99.4
C-H	C=[C]C1C=CCCC1 + hydrogen atom ([H])	107.7
C-H	C=CC1C=[C]CCC1 + hydrogen atom ([H])	109.0
C-H	C=CC1[C]=CCCC1 + hydrogen atom ([H])	109.6
C-H	[CH]=CC1C=CCCC1 + hydrogen atom ([H])	111.1

### CC#CC1C=CCCC1

bond	radicals formed	bond dissociation enthalpy (kcal/mol)
C-H	CC#C[C]1C=CCCC1 + hydrogen atom ([H])	75.3
C-H	CC#CC1C=C[CH]CC1 + hydrogen atom ([H])	84.0
C-H	[CH2]C#CC1C=CCCC1 + hydrogen atom ([H])	90.8
C-H	CC#CC1C=CC[CH]C1 + hydrogen atom ([H])	98.8
C-H	CC#CC1[CH]CCC=C1 + hydrogen atom ([H])	100.3
C-C	[C]#CC + [CH]1C=CCCC1	107.3
C-H	CC#CC1C=[C]CCC1 + hydrogen atom ([H])	109.2
C-H	CC#CC1[C]=CCCC1 + hydrogen atom ([H])	110.4
C-C	methyl radical ([CH3]) + [C]#CC1C=CCCC1	125.0

### CC#CC1CC=CCC1

bond	radicals formed	bond dissociation enthalpy (kcal/mol)
C-H	CC#CC1C[CH]C=CC1 + hydrogen atom ([H])	83.9
C-H	CC#CC1[CH]C=CCC1 + hydrogen atom ([H])	85.1
C-H	CC#C[C]1CC=CCC1 + hydrogen atom ([H])	87.1
C-H	[CH2]C#CC1CC=CCC1 + hydrogen atom ([H])	90.7
C-H	CC#CC1[CH]CC=CC1 + hydrogen atom ([H])	99.7
C-H	CC#CC1C[C]=CCC1 + hydrogen atom ([H])	109.4
C-H	CC#CC1CC=[C]CC1 + hydrogen atom ([H])	109.6
C-C	[C]#CC + [CH]1CC=CCC1	123.4
C-C	methyl radical ([CH3]) + [C]#CC1CC=CCC1	125.1

### CC(=O)C1C=CCCC1

bond	radicals formed	bond dissociation enthalpy (kcal/mol)
C-C	acetyl radical (C[C]=O) + [CH]1C=CCCC1	67.2
C-H	CC(=O)[C]1C=CCCC1 + hydrogen atom ([H])	77.9
C-C	methyl radical ([CH3]) + O=[C]C1C=CCCC1	83.9
C-H	CC(=O)C1C=C[CH]CC1 + hydrogen atom ([H])	83.9
C-H	[CH2]C(=O)C1C=CCCC1 + hydrogen atom ([H])	96.5
C-H	CC(=O)C1C=CC[CH]C1 + hydrogen atom ([H])	99.1
C-H	CC(=O)C1[CH]CCC=C1 + hydrogen atom ([H])	99.3
C-H	CC(=O)C1C=[C]CCC1 + hydrogen atom ([H])	109.1
C-H	CC(=O)C1[C]=CCCC1 + hydrogen atom ([H])	109.2

### CC(=O)C1CC=CCC1

bond	radicals formed	bond dissociation enthalpy (kcal/mol)
C-C	acetyl radical (C[C]=O) + [CH]1CC=CCC1	82.0
C-H	CC(=O)C1[CH]C=CCC1 + hydrogen atom ([H])	83.8
C-C	methyl radical ([CH3]) + O=[C]C1CC=CCC1	83.9
C-H	CC(=O)C1C[CH]C=CC1 + hydrogen atom ([H])	84.0
C-H	CC(=O)[C]1CC=CCC1 + hydrogen atom ([H])	88.4
C-H	[CH2]C(=O)C1CC=CCC1 + hydrogen atom ([H])	95.8
C-H	CC(=O)C1[CH]CC=CC1 + hydrogen atom ([H])	99.9
C-H	CC(=O)C1C[C]=CCC1 + hydrogen atom ([H])	109.5
C-H	CC(=O)C1CC=[C]CC1 + hydrogen atom ([H])	109.7